Computed acidities (gas phase, 298.15 K, from a machine-learned potential, ±0.5 kcal/mol)

COCC(=O)c1cccc(F)c1

ion formed: atom | deprotonation enthalpy (kcal/mol)
CO[CH-]C(=O)c1cccc(F)c1: C | 354.1

COCC(=O)c1cccc(N)c1

COCC(=O)c1cccc([NH-])c1: N | 358.2
CO[CH-]C(=O)c1cccc(N)c1: C | 359.0

COCC(=O)c1cccc(O)c1

COCC(=O)c1cccc([O-])c1: O | 340.2
CO[CH-]C(=O)c1cccc(O)c1: C | 356.0

COCC(=O)c1cccc(OC)c1

CO[CH-]C(=O)c1cccc(OC)c1: C | 357.2

COCC(=O)c1cccc(S(C)(=O)=O)c1

CO[CH-]C(=O)c1cccc(S(C)(=O)=O)c1: C | 348.7
[CH2-]S(=O)(=O)c1cccc(C(=O)COC)c1: C | 359.1

COCC(=O)c1ccccc1

CO[CH-]C(=O)c1ccccc1: C | 358.1